## Reaction energies (computed, isolated molecules, 298.15 K, from a machine-learned potential, ±0.8 kcal/mol)

reaction: ΔH (kcal/mol), Gibbs energy of reaction (kcal/mol)
CC(=O)Nc1cccc(C(=O)OCC(C)C)c1 + O (water) = CC(=O)Nc1cccc(C(=O)O)c1 + CC(C)CO: 5.2, 3.1
CC(=O)Nc1cccc(C(=O)OCC(C)C)c1 + ClCl (chlorine) = CC(=O)Nc1ccc(Cl)c(C(=O)OCC(C)C)c1 + Cl (hydrogen chloride): -24.1, -23.5
CC(=O)Nc1cccc(C(=O)OCC(C)C)c1 + O (water) = CC(=O)O (acetic acid) + CC(C)COC(=O)c1cccc(N)c1: 1.5, 0.1
CC(=O)Nc1cccc(C(=O)OCC(C)C)c1 + ClCl (chlorine) = CC(C)COC(=O)c1cccc(NC(=O)CCl)c1 + Cl (hydrogen chloride): -26.8, -25.5
O=Cc1ccccc1[N+](=O)[O-] + ClCl (chlorine) = O=Cc1cc(Cl)ccc1[N+](=O)[O-] + Cl (hydrogen chloride): -27.9, -27.5
O=Cc1ccccc1[N+](=O)[O-] + O[N+](=O)[O-] (nitric acid) = O=Cc1ccc([N+](=O)[O-])cc1[N+](=O)[O-] + O (water): -26.2, -24.8
O=Cc1ccccc1[N+](=O)[O-] + ClCl (chlorine) = O=Cc1ccc(Cl)cc1[N+](=O)[O-] + Cl (hydrogen chloride): -27.7, -27.3
O=Cc1ccccc1[N+](=O)[O-] + [H][H] (hydrogen) = O=[N+]([O-])c1ccccc1CO: -19.0, -9.9
CNCc1cccc(NC(F)(F)F)c1F + C (methane) = CNC (dimethylamine) + Cc1cccc(NC(F)(F)F)c1F: 3.6, 1.0
CNCc1cccc(NC(F)(F)F)c1F + ClCl (chlorine) = CNCc1cc(Cl)cc(NC(F)(F)F)c1F + Cl (hydrogen chloride): -28.4, -27.9
CNCc1cccc(NC(F)(F)F)c1F + ClCl (chlorine) = Fc1c(CNCCl)cccc1NC(F)(F)F + Cl (hydrogen chloride): -34.4, -33.3
CNCc1cccc(NC(F)(F)F)c1F + ClCl (chlorine) = CNCc1ccc(Cl)c(NC(F)(F)F)c1F + Cl (hydrogen chloride): -25.8, -25.1
CC(C)(C)c1cccc(NC(=O)CO)c1 + ClCl (chlorine) = CC(C)(C)c1cc(Cl)cc(NC(=O)CO)c1 + Cl (hydrogen chloride): -29.4, -28.9
CC(C)(C)c1cccc(NC(=O)CO)c1 + ClCl (chlorine) = CC(C)(CCl)c1cccc(NC(=O)CO)c1 + Cl (hydrogen chloride): -28.6, -28.3
CC(C)(C)c1cccc(NC(=O)CO)c1 = CC(C)(C)c1cccc(NC(=O)C=O)c1 + [H][H] (hydrogen): 20.0, 11.7
CC(C)(C)c1cccc(NC(=O)CO)c1 + O[N+](=O)[O-] (nitric acid) = CC(C)(C)c1cccc(NC(=O)CO)c1[N+](=O)[O-] + O (water): -22.5, -20.5
CC(=O)ONC[N+](=O)[O-] + C (methane) = CC (ethane) + O=CONC[N+](=O)[O-]: 10.8, 10.6
CC(=O)ONC[N+](=O)[O-] + ClCl (chlorine) = CC(=O)ONC(Cl)[N+](=O)[O-] + Cl (hydrogen chloride): -23.4, -22.8
CC(=O)ONC[N+](=O)[O-] + ClCl (chlorine) = O=C(CCl)ONC[N+](=O)[O-] + Cl (hydrogen chloride): -21.6, -20.5
C=Cc1c[nH]c2cc(OC)ccc12 + O (water) = COc1ccc2c(C(C)O)c[nH]c2c1: -9.6, 1.6
C=Cc1c[nH]c2cc(OC)ccc12 + BrBr (bromine) = COc1ccc2c(C(Br)CBr)c[nH]c2c1: -27.4, -15.6
C=Cc1c[nH]c2cc(OC)ccc12 + O[N+](=O)[O-] (nitric acid) = C=Cc1c([N+](=O)[O-])[nH]c2cc(OC)ccc12 + O (water): -30.5, -28.7
C=Cc1c[nH]c2cc(OC)ccc12 + Cl (hydrogen chloride) = COc1ccc2c(CCCl)c[nH]c2c1: -12.9, -2.3
CC(=O)OOCC(C)C + [H][H] (hydrogen) = CC(=O)O (acetic acid) + CC(C)CO: -73.5, -77.5
CC(=O)OOCC(C)C + ClCl (chlorine) = CC(=O)OOCC(C)CCl + Cl (hydrogen chloride): -28.4, -28.0
CC(=O)OOCC(C)C + C (methane) = CCC (propane) + CCOOC(C)=O: 4.3, 2.1
CC(=O)OOCC(C)C + ClCl (chlorine) = CC(=O)OOC(Cl)C(C)C + Cl (hydrogen chloride): -32.2, -31.6
C=Cc1cccc(S(=O)(=O)NCC2CC2)c1 + ClCl (chlorine) = C=Cc1cccc(S(=O)(=O)NC(Cl)C2CC2)c1 + Cl (hydrogen chloride): -31.0, -29.9
C=Cc1cccc(S(=O)(=O)NCC2CC2)c1 + O[N+](=O)[O-] (nitric acid) = C=Cc1cccc(S(=O)(=O)NCC2CC2)c1[N+](=O)[O-] + O (water): -23.5, -21.3
C=Cc1cccc(S(=O)(=O)NCC2CC2)c1 + O (water) = CC(O)c1cccc(S(=O)(=O)NCC2CC2)c1: -9.8, 1.6
C=Cc1cccc(S(=O)(=O)NCC2CC2)c1 + Br (hydrogen bromide) = CC(Br)c1cccc(S(=O)(=O)NCC2CC2)c1: -17.0, -5.5
CON1CCOC(C(N)=O)C1 + O (water) = CON1CCOC(C(=O)O)C1 + N (ammonia): 4.4, 4.7
CON1CCOC(C(N)=O)C1 + C (methane) = CON1CCOC(C)C1 + NC=O (formamide): 8.0, 5.6
CON1CCOC(C(N)=O)C1 + ClCl (chlorine) = NC(=O)C1CN(OCCl)CCO1 + Cl (hydrogen chloride): -32.4, -31.4
CON1CCOC(C(N)=O)C1 + ClCl (chlorine) = CON1CC(Cl)OC(C(N)=O)C1 + Cl (hydrogen chloride): -30.0, -29.5
CC(=O)OCP(C)(C)=O + ClCl (chlorine) = CC(=O)OCP(C)(=O)CCl + Cl (hydrogen chloride): -24.3, -22.9
CC(=O)OCP(C)(C)=O + ClCl (chlorine) = CC(=O)OC(Cl)P(C)(C)=O + Cl (hydrogen chloride): -28.4, -27.8
CC(=O)OCP(C)(C)=O + O (water) = CC(=O)O (acetic acid) + CP(C)(=O)CO: 2.2, 0.8
CC(=O)OCP(C)(C)=O + C (methane) = CC (ethane) + CP(C)(=O)COC=O: 10.2, 10.1
CS(=O)(=O)c1nccc([N+](=O)[O-])n1 + ClCl (chlorine) = CS(=O)(=O)c1ncc(Cl)c([N+](=O)[O-])n1 + Cl (hydrogen chloride): -21.8, -21.6
CS(=O)(=O)c1nccc([N+](=O)[O-])n1 + O[N+](=O)[O-] (nitric acid) = CS(=O)(=O)c1ncc([N+](=O)[O-])c([N+](=O)[O-])n1 + O (water): -15.4, -14.0
CS(=O)(=O)c1nccc([N+](=O)[O-])n1 + 3 [H][H] (hydrogen) = CS(=O)(=O)c1nccc(N)n1 + 2 O (water): -126.1, -122.9
CS(=O)(=O)c1nccc([N+](=O)[O-])n1 + ClCl (chlorine) = CS(=O)(=O)c1nc(Cl)cc([N+](=O)[O-])n1 + Cl (hydrogen chloride): -28.5, -28.0